Computed effects of one substituent (isolated molecules, 298.15 K, ±0.02 eV):

**Bond dissociation enthalpy**

substituent: molecule; product; bond dissociation enthalpy (eV)
acetoxy: CC(=O)ON1CCNCC1; CC(=O)ON1[CH]CNCC1 + [H]; 4.173
phenyl: c1ccc(N2CCNCC2)cc1; [CH]1CNCCN1c1ccccc1 + [H]; 3.953
mercapto: SN1CCNCC1; SN1[CH]CNCC1 + [H]; 4.018
hydroxy: ON1CCNCC1; ON1[CH]CNCC1 + [H]; 4.141
methyl: CN1CCNCC1; CN1[CH]CNCC1 + [H]; 4.017
methoxycarbonyl: COC(=O)N1CCNCC1; COC(=O)N1[CH]CNCC1 + [H]; 4.088
hydroxymethyl: OCN1CCNCC1; OCN1[CH]CNCC1 + [H]; 4.002
H: C1CNCCN1; [CH]1CNCCN1 + [H]; 4.015
tert-butyl: CC(C)(C)N1CCNCC1; CC(C)(C)N1[CH]CNCC1 + [H]; 3.981
cyclopropyl: C1CN(C2CC2)CCN1; [CH]1CNCCN1C1CC1 + [H]; 4.039
benzyl: c1ccc(CN2CCNCC2)cc1; [CH]1CNCCN1Cc1ccccc1 + [H]; 4.026
methylthio: CSN1CCNCC1; CSN1[CH]CNCC1 + [H]; 4.062
carbamoyl: NC(=O)N1CCNCC1; NC(=O)N1[CH]CNCC1 + [H]; 4.020
ethyl: CCN1CCNCC1; CCN1[CH]CNCC1 + [H]; 4.019
ethynyl: C#CN1CCNCC1; C#CN1[CH]CNCC1 + [H]; 4.064
nitro: O=[N+]([O-])N1CCNCC1; O=[N+]([O-])N1[CH]CNCC1 + [H]; 4.085
acetamido: CC(=O)NN1CCNCC1; CC(=O)NN1[CH]CNCC1 + [H]; 4.102
isopropyl: CC(C)N1CCNCC1; CC(C)N1[CH]CNCC1 + [H]; 3.973
dimethylamino: CN(C)N1CCNCC1; CN(C)N1[CH]CNCC1 + [H]; 4.021
methoxy: CON1CCNCC1; CON1[CH]CNCC1 + [H]; 4.140
cyano: N#CN1CCNCC1; N#CN1[CH]CNCC1 + [H]; 4.144
chloro: ClN1CCNCC1; ClN1[CH]CNCC1 + [H]; 4.149
carboxy: O=C(O)N1CCNCC1; O=C(O)N1[CH]CNCC1 + [H]; 4.122
acetyl: CC(=O)N1CCNCC1; CC(=O)N1[CH]CNCC1 + [H]; 4.038
vinyl: C=CN1CCNCC1; C=CN1[CH]CNCC1 + [H]; 4.031
formyl: O=CN1CCNCC1; O=CN1[CH]CNCC1 + [H]; 4.107
amino: NN1CCNCC1; NN1[CH]CNCC1 + [H]; 4.059
trifluoromethyl: FC(F)(F)N1CCNCC1; FC(F)(F)N1[CH]CNCC1 + [H]; 4.169
aminomethyl: NCN1CCNCC1; NCN1[CH]CNCC1 + [H]; 4.000

substituent: molecule; product; bond dissociation enthalpy (eV)
ethyl: CCCSSCS(C)(=O)=O; CCCSS[CH]S(C)(=O)=O + [H]; 4.107
H: CSSCS(C)(=O)=O; CSS[CH]S(C)(=O)=O + [H]; 4.075
dihydroxyboryl: CS(=O)(=O)CSSCB(O)O; CS(=O)(=O)[CH]SSCB(O)O + [H]; 4.138
propynyl: CC#CCSSCS(C)(=O)=O; CC#CCSS[CH]S(C)(=O)=O + [H]; 4.093
carboxy: CS(=O)(=O)CSSCC(=O)O; CS(=O)(=O)[CH]SSCC(=O)O + [H]; 4.110
dimethylphosphino: CP(C)CSSCS(C)(=O)=O; CP(C)CSS[CH]S(C)(=O)=O + [H]; 4.164
hydroxymethyl: CS(=O)(=O)CSSCCO; CS(=O)(=O)[CH]SSCCO + [H]; 4.170

**Proton affinity**

substituent: molecule; product; proton affinity (eV)
acetoxy: CC(=O)ON1CCC(C(F)(F)F)C1; CC(=O)O[NH+]1CCC(C(F)(F)F)C1; 9.440
mercapto: FC(F)(F)C1CCN(S)C1; FC(F)(F)C1CC[NH+](S)C1; 9.106
isopropyl: CC(C)N1CCC(C(F)(F)F)C1; CC(C)[NH+]1CCC(C(F)(F)F)C1; 9.876
bromo: FC(F)(F)C1CCN(Br)C1; FC(F)(F)C1CC[NH+](Br)C1; 9.013
trifluoromethyl: FC(F)(F)C1CCN(C(F)(F)F)C1; FC(F)(F)C1CC[NH+](C(F)(F)F)C1; 8.744
methoxy: CON1CCC(C(F)(F)F)C1; CO[NH+]1CCC(C(F)(F)F)C1; 9.292
ethyl: CCN1CCC(C(F)(F)F)C1; CC[NH+]1CCC(C(F)(F)F)C1; 9.761
benzyl: FC(F)(F)C1CCN(Cc2ccccc2)C1; FC(F)(F)C1CC[NH+](Cc2ccccc2)C1; 9.913
fluoro: FN1CCC(C(F)(F)F)C1; F[NH+]1CCC(C(F)(F)F)C1; 8.710
cyclopropyl: FC(F)(F)C1CCN(C2CC2)C1; FC(F)(F)C1CC[NH+](C2CC2)C1; 9.746
phenyl: FC(F)(F)C1CCN(c2ccccc2)C1; FC(F)(F)C1CC[NH+](c2ccccc2)C1; 9.605
hydroxymethyl: OCN1CCC(C(F)(F)F)C1; OC[NH+]1CCC(C(F)(F)F)C1; 9.611
dimethylamino: CN(C)N1CCC(C(F)(F)F)C1; CN(C)[NH+]1CCC(C(F)(F)F)C1; 9.756
cyano: N#CN1CCC(C(F)(F)F)C1; N#C[NH+]1CCC(C(F)(F)F)C1; 8.195
vinyl: C=CN1CCC(C(F)(F)F)C1; C=C[NH+]1CCC(C(F)(F)F)C1; 9.434
methyl: CN1CCC(C(F)(F)F)C1; C[NH+]1CCC(C(F)(F)F)C1; 9.726
methylthio: CSN1CCC(C(F)(F)F)C1; CS[NH+]1CCC(C(F)(F)F)C1; 9.398
acetamido: CC(=O)NN1CCC(C(F)(F)F)C1; CC(=O)N[NH+]1CCC(C(F)(F)F)C1; 9.495
ethynyl: C#CN1CCC(C(F)(F)F)C1; C#C[NH+]1CCC(C(F)(F)F)C1; 8.950
hydroxy: ON1CCC(C(F)(F)F)C1; O[NH+]1CCC(C(F)(F)F)C1; 9.126
aminomethyl: NCN1CCC(C(F)(F)F)C1; NC[NH+]1CCC(C(F)(F)F)C1; 9.893
nitro: O=[N+]([O-])N1CCC(C(F)(F)F)C1; O=[N+]([O-])[NH+]1CCC(C(F)(F)F)C1; 8.335
tert-butyl: CC(C)(C)N1CCC(C(F)(F)F)C1; CC(C)(C)[NH+]1CCC(C(F)(F)F)C1; 10.014
amino: NN1CCC(C(F)(F)F)C1; N[NH+]1CCC(C(F)(F)F)C1; 9.474
H: FC(F)(F)C1CCNC1; FC(F)(F)C1CC[NH2+]C1; 9.546
chloro: FC(F)(F)C1CCN(Cl)C1; FC(F)(F)C1CC[NH+](Cl)C1; 8.967